## Electron affinities of radicals (calculated, isolated molecules, 298.15 K, ±0.6 kcal/mol)

| radical | anion | electron affinity (kcal/mol) |
| --- | --- | --- |
| [CH2]C(=O)NC1COC(OS(C)(=O)=O)C1 | [CH2-]C(=O)NC1COC(OS(C)(=O)=O)C1 | 44.9 |
| CC(=O)[N]C1COC(OS(C)(=O)=O)C1 | CC(=O)[N-]C1COC(OS(C)(=O)=O)C1 | 76.4 |
| [CH2]S(=O)(=O)OC1CC(NC(C)=O)CO1 | [CH2-]S(=O)(=O)OC1CC(NC(C)=O)CO1 | 61.8 |